## Bond dissociation enthalpies of CC(=O)OC1CCC(=O)C(O)C1, computed (gas phase, 298.15 K, machine-learned potential, ±0.5 kcal/mol)

bond	radicals formed	bond dissociation enthalpy (kcal/mol)
C-C	[CH3] (methyl radical) + O=[C]OC1CCC(=O)C(O)C1	94.5
C-O	C[C]=O (acetyl radical) + [O]C1CCC(=O)C(O)C1	100.9
C-O	CC([O])=O + O=C1CC[CH]CC1O	90.1
C-O	CC(=O)OC1C[CH]C(=O)CC1 + [OH] (hydroxyl radical)	89.8
C-H	[CH2]C(=O)OC1CCC(=O)C(O)C1 + [H] (hydrogen atom)	98.5
C-H	CC(=O)O[C]1CCC(=O)C(O)C1 + [H] (hydrogen atom)	99.9
C-H	CC(=O)OC1[CH]CC(=O)C(O)C1 + [H] (hydrogen atom)	99.8
C-H	CC(=O)OC1C[CH]C(=O)C(O)C1 + [H] (hydrogen atom)	93.0
C-H	CC(=O)OC1CCC(=O)[C](O)C1 + [H] (hydrogen atom)	78.7
O-H	CC(=O)OC1CCC(=O)C([O])C1 + [H] (hydrogen atom)	108.6
C-H	CC(=O)OC1[CH]C(O)C(=O)CC1 + [H] (hydrogen atom)	101.0